Computed bond lengths and angles (isolated molecules, atoms numbered as in the SMILES, hydrogens last)

**O[C@H](Cc1ccccc1)[C@H](O)CC(F)(F)F**

bond,length (Å)
O1-C2,1.416
C2-C3,1.529
C3-C4,1.503
C4:C5,1.396
C5:C6,1.390
C6:C7,1.391
C7:C8,1.390
C8:C9,1.392
C2-C10,1.524
C10-O11,1.423
C10-C12,1.524
C12-C13,1.502
C13-F14,1.338
C13-F15,1.335
C13-F16,1.352
C9:C4,1.394

angle,value (degrees)
O1-C2-C3,110.9
O1-C2-C10,110.2
C3-C2-C10,112.4
C2-C3-C4,112.7
C3-C4-C5,120.3
C3-C4-C9,121.0
C5-C4-C9,118.6
C4-C5-C6,120.8
C5-C6-C7,120.1
C6-C7-C8,119.6
C7-C8-C9,120.1
C8-C9-C4,120.8
C2-C10-O11,105.5
C2-C10-C12,110.3

**O[C@H](Cc1ccccc1)[C@H](O)CC(F)F**

bond,length (Å)
O1-C2,1.423
C2-C3,1.527
C3-C4,1.504
C4:C5,1.395
C5:C6,1.393
C6:C7,1.389
C7:C8,1.392
C8:C9,1.389
C2-C10,1.519
C10-O11,1.418
C10-C12,1.515
C12-C13,1.504
C13-F14,1.363
C13-F15,1.361
C9:C4,1.396

angle,value (degrees)
O1-C2-C3,111.0
O1-C2-C10,104.3
C3-C2-C10,113.6
C2-C3-C4,110.9
C3-C4-C5,121.0
C3-C4-C9,120.3
C5-C4-C9,118.6
C4-C5-C6,120.7
C5-C6-C7,120.1
C6-C7-C8,119.6
C7-C8-C9,120.1
C8-C9-C4,120.8
C2-C10-O11,109.6
C2-C10-C12,113.0

**O[C@@H](CC(F)F)[C@H](O)Cc1ccccc1**

bond,length (Å)
O1-C2,1.418
C2-C3,1.514
C3-C4,1.504
C4-F5,1.361
C4-F6,1.363
C2-C7,1.523
C7-O8,1.422
C7-C9,1.529
C9-C10,1.504
C10:C11,1.395
C11:C12,1.393
C12:C13,1.389
C13:C14,1.392
C14:C15,1.389
C15:C10,1.397

angle,value (degrees)
O1-C2-C3,107.1
O1-C2-C7,110.7
C3-C2-C7,113.3
C2-C3-C4,111.4
C3-C4-F5,109.7
C3-C4-F6,110.0
F5-C4-F6,106.8
C2-C7-O8,104.1
C2-C7-C9,113.9
O8-C7-C9,111.3
C7-C9-C10,111.0
C9-C10-C11,120.8
C9-C10-C15,120.6
C11-C10-C15,118.5

**O[C@H](Cc1ccccc1)[C@H](O)Cc1ccncc1**

bond,length (Å)
O1-C2,1.426
C2-C3,1.525
C3-C4,1.504
C4:C5,1.397
C5:C6,1.389
C6:C7,1.392
C7:C8,1.389
C8:C9,1.393
C2-C10,1.519
C10-O11,1.417
C10-C12,1.527
C12-C13,1.505
C13:C14,1.392
C14:C15,1.390
C15:N16,1.334
N16:C17,1.337
C17:C18,1.389
C9:C4,1.394
C18:C13,1.395

angle,value (degrees)
O1-C2-C3,111.0
O1-C2-C10,104.8
C3-C2-C10,113.4
C2-C3-C4,110.9
C3-C4-C5,120.0
C3-C4-C9,121.2
C5-C4-C9,118.7
C4-C5-C6,120.7
C5-C6-C7,120.1
C6-C7-C8,119.7
C7-C8-C9,120.1
C8-C9-C4,120.7
C2-C10-O11,109.6
C2-C10-C12,114.0

**O[C@@H](C(F)F)[C@H](O)Cc1ccco1**

bond,length (Å)
O1-C2,1.409
C2-C3,1.514
C3-F4,1.354
C3-F5,1.369
C2-C6,1.523
C6-O7,1.418
C6-C8,1.529
C8-C9,1.484
C9:C10,1.355
C10:C11,1.434
C11:C12,1.352
C12:O13,1.365
O13:C9,1.373

angle,value (degrees)
O1-C2-C3,111.0
O1-C2-C6,108.1
C3-C2-C6,110.9
C2-C3-F4,111.1
C2-C3-F5,108.1
F4-C3-F5,106.6
C2-C6-O7,109.3
C2-C6-C8,111.6
O7-C6-C8,112.5
C6-C8-C9,112.9
C8-C9-C10,133.9
C8-C9-O13,116.3
C10-C9-O13,109.7
C9-C10-C11,106.7

**O[C@H](Cc1cccs1)[C@H](O)Oc1ccccc1**

bond,length (Å)
O1-C2,1.420
C2-C3,1.520
C3-C4,1.496
C4:C5,1.367
C5:C6,1.423
C6:C7,1.364
C7:S8,1.713
C2-C9,1.522
C9-O10,1.392
C9-O11,1.416
O11-C12,1.372
C12:C13,1.391
C13:C14,1.394
C14:C15,1.388
C15:C16,1.393
C16:C17,1.386
S8:C4,1.723
C17:C12,1.393

angle,value (degrees)
O1-C2-C3,106.9
O1-C2-C9,108.5
C3-C2-C9,112.5
C2-C3-C4,112.9
C3-C4-C5,128.0
C3-C4-S8,121.4
C5-C4-S8,110.6
C4-C5-C6,113.1
C5-C6-C7,112.4
C6-C7-S8,111.5
C7-S8-C4,92.4
C2-C9-O10,111.4
C2-C9-O11,104.3
O10-C9-O11,112.1